## Reaction enthalpies from bond strengths, computed (isolated molecules, 298.15 K, bond dissociation enthalpies in kJ/mol, from a machine-learned potential, ±3 kJ/mol)

N#CCC=Cc1cccc(C(N)=O)c1 + ClCl -> Cl + N#CC(Cl)C=Cc1cccc(C(N)=O)c1; broken H-C in N#CCC=Cc1cccc(C(N)=O)c1 325, Cl-Cl in ClCl 242; formed H-Cl in Cl 431, C-Cl in N#CC(Cl)C=Cc1cccc(C(N)=O)c1 232; ΔH 567 - 663 = -96 kJ/mol